Relaxed molecules: computed positions (Å); atoms in the order of the SMILES, hydrogens last

| atom | x (Å) | y (Å) | z (Å) |
| --- | --- | --- | --- |
| N1 | 1.19 | -2.10 | 3.12 |
| C2 | 0.63 | -1.82 | 1.79 |
| C3 | -0.65 | -1.03 | 1.84 |
| C4 | -0.83 | 0.14 | 1.23 |
| C5 | 0.21 | 0.80 | 0.38 |
| C6 | -0.31 | 1.01 | -1.03 |
| C7 | -0.49 | 2.28 | -1.56 |
| C8 | -0.98 | 2.42 | -2.86 |
| N9 | -1.30 | 1.38 | -3.64 |
| C10 | -1.13 | 0.16 | -3.12 |
| C11 | -0.64 | -0.07 | -1.84 |
| C12 | 1.50 | 0.03 | 0.35 |
| C13 | 1.68 | -1.14 | 0.97 |
| H14 | 1.32 | -1.23 | 3.62 |
| H15 | 0.55 | -2.66 | 3.66 |
| H16 | 0.42 | -2.80 | 1.35 |
| H17 | -1.45 | -1.45 | 2.44 |
| H18 | -1.78 | 0.66 | 1.33 |
| H19 | 0.42 | 1.80 | 0.79 |
| H20 | -0.25 | 3.17 | -0.98 |
| H21 | -1.12 | 3.40 | -3.29 |
| H22 | -1.39 | -0.67 | -3.76 |
| H23 | -0.52 | -1.08 | -1.48 |
| H24 | 2.31 | 0.46 | -0.22 |
| H25 | 2.63 | -1.64 | 0.92 |

Bonds of each atom but hydrogen, with their lengths:
N1: C2 1.47, H14 1.01, H15 1.01
C2: N1 1.47, C3 1.50, C13 1.50, H16 1.09
C3: C2 1.50, C4 1.33, H17 1.08
C4: C3 1.33, C5 1.50, H18 1.09
C5: C4 1.50, C6 1.52, C12 1.50, H19 1.10
C6: C5 1.52, C7 1.39, C11 1.39
C7: C6 1.39, C8 1.40, H20 1.09
C8: C7 1.40, N9 1.34, H21 1.08
N9: C8 1.34, C10 1.34
C10: N9 1.34, C11 1.39, H22 1.08
C11: C6 1.39, C10 1.39, H23 1.08
C12: C5 1.50, C13 1.34, H24 1.08
C13: C2 1.50, C12 1.34, H25 1.07

Double bonds: C3=C4, C12=C13
Aromatic bonds: C6:C7, C6:C11, C7:C8, C8:N9, N9:C10, C10:C11

SMILES: N[C@H]1C=C[C@H](c2ccncc2)C=C1

---

| atom | x (Å) | y (Å) | z (Å) |
| --- | --- | --- | --- |
| N1 | -1.34 | -2.74 | -0.58 |
| C2 | -1.43 | -1.71 | 0.29 |
| O3 | -2.22 | -1.65 | 1.21 |
| C4 | -0.41 | -0.61 | 0.02 |
| N5 | 0.39 | -0.79 | -1.03 |
| C6 | 1.27 | 0.20 | -1.25 |
| C7 | 1.35 | 1.32 | -0.46 |
| C8 | 0.45 | 1.39 | 0.62 |
| N9 | 0.46 | 2.43 | 1.50 |
| N10 | -0.43 | 0.42 | 0.85 |
| H11 | -1.98 | -3.50 | -0.48 |
| H12 | -0.66 | -2.70 | -1.32 |
| H13 | 1.93 | 0.08 | -2.10 |
| H14 | 2.07 | 2.10 | -0.65 |
| H15 | 0.90 | 3.29 | 1.24 |
| H16 | -0.33 | 2.48 | 2.12 |

Bonds of each atom but hydrogen, with their lengths:
N1: C2 1.35, H11 1.00, H12 1.01
C2: N1 1.35, O3 1.21, C4 1.52
O3: C2 1.21
C4: C2 1.52, N5 1.33, N10 1.32
N5: C4 1.33, C6 1.34
C6: N5 1.34, C7 1.37, H13 1.08
C7: C6 1.37, C8 1.41, H14 1.08
C8: C7 1.41, N9 1.36, N10 1.33
N9: C8 1.36, H15 1.00, H16 1.01
N10: C4 1.32, C8 1.33

Double bond: C2=O3
Aromatic bonds: C4:N5, C4:N10, N5:C6, C6:C7, C7:C8, C8:N10

SMILES: NC(=O)c1nccc(N)n1

---

| atom | x (Å) | y (Å) | z (Å) |
| --- | --- | --- | --- |
| C1 | 1.11 | 1.58 | 2.97 |
| Si2 | 0.54 | 0.16 | 1.91 |
| C3 | 0.29 | -1.39 | 2.92 |
| C4 | 1.74 | -0.15 | 0.52 |
| C5 | -1.18 | 0.62 | 1.23 |
| C6 | -1.15 | 1.60 | 0.11 |
| O7 | -0.72 | 2.74 | 0.24 |
| C8 | -1.69 | 1.19 | -1.27 |
| O9 | -1.67 | 2.30 | -2.12 |
| C10 | -0.90 | 0.03 | -1.83 |
| C11 | 0.23 | 0.28 | -2.61 |
| C12 | 0.99 | -0.77 | -3.09 |
| C13 | 0.63 | -2.09 | -2.81 |
| C14 | -0.51 | -2.34 | -2.05 |
| C15 | -1.27 | -1.28 | -1.57 |
| H16 | 1.15 | 2.50 | 2.39 |
| H17 | 2.11 | 1.38 | 3.38 |
| H18 | 0.44 | 1.74 | 3.81 |
| H19 | 1.22 | -1.68 | 3.41 |
| H20 | -0.03 | -2.22 | 2.29 |
| H21 | -0.46 | -1.24 | 3.69 |
| H22 | 1.89 | 0.75 | -0.08 |
| H23 | 2.71 | -0.43 | 0.94 |
| H24 | 1.41 | -0.94 | -0.14 |
| H25 | -1.71 | 1.09 | 2.06 |
| H26 | -1.72 | -0.28 | 0.94 |
| H27 | -2.73 | 0.86 | -1.10 |
| H28 | -1.30 | 3.02 | -1.58 |
| H29 | 0.50 | 1.30 | -2.83 |
| H30 | 1.86 | -0.57 | -3.70 |
| H31 | 1.22 | -2.91 | -3.19 |
| H32 | -0.81 | -3.36 | -1.84 |
| H33 | -2.17 | -1.49 | -1.00 |

Bonds of each atom but hydrogen, with their lengths:
C1: Si2 1.86, H16 1.09, H17 1.10, H18 1.09
Si2: C1 1.86, C3 1.87, C4 1.86, C5 1.91
C3: Si2 1.87, H19 1.09, H20 1.09, H21 1.09
C4: Si2 1.86, H22 1.09, H23 1.09, H24 1.08
C5: Si2 1.91, C6 1.49, H25 1.09, H26 1.09
C6: C5 1.49, O7 1.23, C8 1.54
O7: C6 1.23
C8: C6 1.54, O9 1.40, C10 1.51, H27 1.10
O9: C8 1.40, H28 0.97
C10: C8 1.51, C11 1.40, C15 1.39
C11: C10 1.40, C12 1.38, H29 1.08
C12: C11 1.38, C13 1.40, H30 1.08
C13: C12 1.40, C14 1.39, H31 1.08
C14: C13 1.39, C15 1.39, H32 1.08
C15: C10 1.39, C14 1.39, H33 1.09

Double bond: C6=O7
Aromatic bonds: C10:C11, C10:C15, C11:C12, C12:C13, C13:C14, C14:C15

SMILES: C[Si](C)(C)CC(=O)[C@@H](O)c1ccccc1